Bond dissociation enthalpies of [SiH3]C1=CC1 (computed, gas phase, 298.15 K, ±0.4 kcal/mol):

bond	radicals formed	bond dissociation enthalpy (kcal/mol)
C-H	[SiH3]C1=[C]C1 + hydrogen atom ([H])	107.2
C-Si	[SiH3] + [C]1=CC1	100.5
C-H	[SiH3]C1=C[CH]1 + hydrogen atom ([H])	99.6
Si-H	[SiH2]C1=CC1 + hydrogen atom ([H])	89.8